**Tautomeric equilibria (computed, isolated molecules, 298.15 K, ±0.016 eV)**

tautomer A: tautomer B, ΔH (A to B) (eV), ΔG (A to B) (eV)
COCC1CNN=N1: COCC1CN=NN1, -0.062, -0.051